Isomers, computed (gas phase, 298.15 K)

**C10H16FN5O2S (±0.3 kcal/mol)**

| isomer | enthalpy above the lowest of these (kcal/mol) |
| --- | --- |
| NC(=O)[C@]1(F)CCCC[C@H]1SCn1cnnc1NO | 0.0 |
| NC(=O)[C@]1(F)CCCC[C@@H]1SCn1cnnc1NO | 3.3 |

**C9H19NOSi (±0.5 kcal/mol)**

| isomer | enthalpy above the lowest of these (kcal/mol) |
| --- | --- |
| CC(C)[C@H]1NC(=O)[C@@H]1[Si](C)(C)C | 0.0 |
| C=CCCOC(=N)C[Si](C)(C)C | 18.9 |
| C=C(C)CC(=N)OC[Si](C)(C)C | 21.8 |
| C[Si](C)(C)CN(C=O)CC1CC1 | 22.8 |
| C=CCCC(=N)OC[Si](C)(C)C | 25.9 |

**C6H11F3N2O2 (±0.2 kcal/mol)**

| isomer | enthalpy above the lowest of these (kcal/mol) |
| --- | --- |
| CO[C@H]1NCC[C@H](OC(F)(F)F)N1 | 0.0 |
| CO[C@H]1NCC[C@@H](OC(F)(F)F)N1 | 0.6 |

**C6H14N6OSi (±0.2 kcal/mol)**

| isomer | enthalpy above the lowest of these (kcal/mol) |
| --- | --- |
| CN[C@H](/C=N\O)[Si](C)(C)c1nn[nH]n1 | 0.0 |
| CN[C@H](/C=N/O)[Si](C)(C)c1nn[nH]n1 | 1.5 |